**Electron affinities of radicals, computed (isolated molecules, 298.15 K, ±0.5 kcal/mol)**

| radical | anion | electron affinity (kcal/mol) |
| --- | --- | --- |
| [CH2]C(=O)c1ccc(-c2ccccc2)s1 | [CH2-]C(=O)c1ccc(-c2ccccc2)s1 | 52.0 |
| [CH2]C(=O)Oc1cccs1 | [CH2-]C(=O)Oc1cccs1 | 52.7 |
| [CH2]C(=O)c1ccc(-c2cccs2)s1 | [CH2-]C(=O)c1ccc(-c2cccs2)s1 | 53.0 |
| [CH2]C(=O)c1ccc(C#N)s1 | [CH2-]C(=O)c1ccc(C#N)s1 | 62.3 |